Computed heats of reaction (gas phase, 298.15 K, ±3 kJ/mol)

{"reaction": "NC1CCCC(CO)O1 -> C=C1CCCC(N)O1 + water, O", "type": "loss of water", "reaction_enthalpy_kj_per_mol": 34.9, "delta_g_kj_per_mol": -12.7}
{"reaction": "NC1CCCC(CO)O1 + methane, C -> CC1CCCC(N)O1 + methanol, CO", "type": "exchange of groups with methane", "reaction_enthalpy_kj_per_mol": 28.3, "delta_g_kj_per_mol": 19.4}
{"reaction": "NC1CCCC(Cc2ccccc2)O1 + chlorine, ClCl -> NC1CCCC(Cl)(Cc2ccccc2)O1 + hydrogen chloride, Cl", "type": "chlorination of a saturated carbon", "reaction_enthalpy_kj_per_mol": -148.6, "delta_g_kj_per_mol": -144.2}
{"reaction": "NC1CCCC(Cc2ccccc2)O1 + nitric acid, O[N+](=O)[O-] -> NC1CCCC(Cc2ccc([N+](=O)[O-])cc2)O1 + water, O", "type": "nitration of the aromatic ring with nitric acid", "reaction_enthalpy_kj_per_mol": -130.0, "delta_g_kj_per_mol": -122.4}
{"reaction": "NC1CCCC(Cl)O1 + chlorine, ClCl -> NC1OC(Cl)CCC1Cl + hydrogen chloride, Cl", "type": "chlorination of a saturated carbon", "reaction_enthalpy_kj_per_mol": -128.0, "delta_g_kj_per_mol": -124.5}
{"reaction": "NC1CCCC(Cl)O1 + chlorine, ClCl -> NC1CCC(Cl)C(Cl)O1 + hydrogen chloride, Cl", "type": "chlorination of a saturated carbon", "reaction_enthalpy_kj_per_mol": -106.7, "delta_g_kj_per_mol": -105.9}
{"reaction": "NC1CCCC(O)O1 -> NC1CCCC(=O)O1 + hydrogen, [H][H]", "type": "loss of hydrogen from the alcohol", "reaction_enthalpy_kj_per_mol": 33.9, "delta_g_kj_per_mol": -5.7}
{"reaction": "NC1CCCC(O)O1 -> NC1CCC=CO1 + water, O", "type": "loss of water", "reaction_enthalpy_kj_per_mol": 57.9, "delta_g_kj_per_mol": 8.9}
{"reaction": "NC1CCCC([N+](=O)[O-])O1 + chlorine, ClCl -> NC1CC(Cl)CC([N+](=O)[O-])O1 + hydrogen chloride, Cl", "type": "chlorination of a saturated carbon", "reaction_enthalpy_kj_per_mol": -114.8, "delta_g_kj_per_mol": -113.0}
{"reaction": "NC1CCCC([N+](=O)[O-])O1 + 3 hydrogen, [H][H] -> NC1CCCC(N)O1 + 2 water, O", "type": "reduction of the nitro group with hydrogen", "reaction_enthalpy_kj_per_mol": -452.4, "delta_g_kj_per_mol": -438.6}
{"reaction": "NC1CCCCO1 + chlorine, ClCl -> NC1(Cl)CCCCO1 + hydrogen chloride, Cl", "type": "chlorination of a saturated carbon", "reaction_enthalpy_kj_per_mol": -149.7, "delta_g_kj_per_mol": -146.5}
{"reaction": "NC1CCCCO1 + chlorine, ClCl -> NC1CC(Cl)CCO1 + hydrogen chloride, Cl", "type": "chlorination of a saturated carbon", "reaction_enthalpy_kj_per_mol": -131.7, "delta_g_kj_per_mol": -129.7}
{"reaction": "NCC1CCCC(C(=O)O)O1 + methanol, CO -> COC(=O)C1CCCC(CN)O1 + water, O", "type": "esterification with methanol", "reaction_enthalpy_kj_per_mol": -15.4, "delta_g_kj_per_mol": -10.8}
{"reaction": "NCC1CCCC(C(=O)O)O1 + methane, C -> CC1CCCC(C(=O)O)O1 + methylamine, CN", "type": "exchange of groups with methane", "reaction_enthalpy_kj_per_mol": 18.4, "delta_g_kj_per_mol": 10.1}